One bond to hydrogen stretched or pressed, calculated positions (bohr) and forces (hartree/bohr, ±0.00018). Atoms in the order of the SMILES, hydrogens last

molecule                  bond    relaxed length (bohr)  length (bohr)  force on H, away from its neighbour (hartree/bohr)  energy above the relaxed shape (hartree)
CC(=O)O[C@@H]1CC[C@@H]1N  C8–H18  2.063                  2.475          -0.0749                                             0.0191
N#C/C=C(\O)CF             C6–H10  2.058                  2.264          -0.0510                                             0.0058

**CC(=O)O[C@@H]1CC[C@@H]1N**

20
positions, forces
C -1.776 -4.384 3.168 0.0004 0.0003 -0.0008
C -2.089 -1.779 2.095 -0.0010 -0.0001 0.0008
O -3.275 -0.092 3.057 0.0005 -0.0002 -0.0002
O -0.876 -1.563 -0.133 0.0009 0.0005 0.0002
C -1.104 0.856 -1.333 -0.0023 0.0039 -0.0007
C 0.203 0.726 -3.913 0.0003 0.0005 -0.0003
C 2.633 1.792 -2.686 -0.0012 0.0026 -0.0006
C 1.017 2.702 -0.445 -0.0192 0.0604 -0.0084
N 2.147 2.547 2.019 -0.0024 0.0035 -0.0022
H 0.223 -4.795 3.417 -0.0001 -0.0001 0.0000
H -2.753 -4.502 4.962 -0.0002 -0.0001 0.0004
H -2.536 -5.768 1.850 0.0001 0.0000 0.0002
H -3.054 1.487 -1.211 0.0003 -0.0003 -0.0001
H -0.649 2.049 -5.237 0.0002 -0.0002 0.0004
H 0.301 -1.136 -4.771 0.0000 -0.0001 0.0002
H 3.895 0.277 -2.092 -0.0001 0.0001 0.0008
H 3.711 3.202 -3.717 0.0001 -0.0002 0.0000
H 0.227 5.017 -0.825 0.0234 -0.0703 0.0112
H 2.741 0.761 2.357 0.0003 -0.0002 -0.0008
H 0.882 2.995 3.379 -0.0002 0.0000 0.0000

**N#C/C=C(\O)CF**

11
positions, forces
N -4.145 -4.482 0.136 -0.0001 0.0000 0.0000
C -2.452 -3.223 0.735 -0.0001 -0.0001 0.0000
C -0.422 -1.546 1.258 0.0002 0.0000 0.0004
C 0.028 0.349 -0.366 0.0018 0.0002 -0.0018
O -1.294 0.810 -2.482 -0.0002 0.0001 -0.0001
C 2.093 2.246 -0.051 0.0293 -0.0026 -0.0345
F 3.450 1.762 2.108 -0.0007 0.0004 -0.0025
H 0.726 -1.790 2.918 0.0001 0.0000 0.0000
H -2.625 -0.426 -2.663 0.0000 0.0000 0.0001
H 3.486 2.157 -1.833 -0.0318 0.0020 0.0398
H 1.284 4.135 0.078 0.0015 0.0000 -0.0015